Bond lengths and angles, calculated (isolated molecules, atoms numbered as in the SMILES, hydrogens last)

C#C[C@@H](CC1CC1)N=O:

bond   length (Å)
C1#C2  1.205
C2-C3  1.457
C3-C4  1.532
C4-C5  1.503
C5-C6  1.500
C6-C7  1.505
C3-N8  1.511
N8=O9  1.203
C7-C5  1.502

angle     value (degrees)
C1-C2-C3  178.8
C2-C3-C4  112.6
C2-C3-N8  108.0
C4-C3-N8  106.2
C3-C4-C5  111.8
C4-C5-C6  119.0
C4-C5-C7  118.9
C6-C5-C7  60.2
C5-C6-C7  60.0
C6-C7-C5  59.8
C3-N8-O9  112.4

Cc1cccnc1SCc1nc(C#N)nc(NN)n1:

bond     length (Å)
C1-C2    1.498
C2:C3    1.385
C3:C4    1.393
C4:C5    1.383
C5:N6    1.339
N6:C7    1.327
C7-S8    1.763
S8-C9    1.794
C9-C10   1.503
C10:N11  1.339
N11:C12  1.332
C12-C13  1.452
C13#N14  1.156
C12:N15  1.321
N15:C16  1.348
C16-N17  1.342
N17-N18  1.397
C16:N19  1.339
C7:C2    1.408
N19:C10  1.325

angle       value (degrees)
C1-C2-C3    122.5
C1-C2-C7    121.1
C3-C2-C7    116.4
C2-C3-C4    120.3
C3-C4-C5    118.2
C4-C5-N6    123.1
C5-N6-C7    117.9
N6-C7-S8    117.9
N6-C7-C2    124.2
S8-C7-C2    117.8
C7-S8-C9    99.7
S8-C9-C10   115.6
C9-C10-N11  115.1
C9-C10-N19  119.1

O=C(O)CCC[C@@H](Br)c1ccncc1:

bond     length (Å)
O1=C2    1.206
C2-O3    1.348
C2-C4    1.501
C4-C5    1.535
C5-C6    1.524
C6-C7    1.522
C7-Br8   1.964
C7-C9    1.499
C9:C10   1.392
C10:C11  1.388
C11:N12  1.337
N12:C13  1.334
C13:C14  1.391
C14:C9   1.390

angle        value (degrees)
O1-C2-O3     122.3
O1-C2-C4     125.6
O3-C2-C4     112.1
C2-C4-C5     110.9
C4-C5-C6     113.8
C5-C6-C7     115.2
C6-C7-Br8    110.1
C6-C7-C9     111.8
Br8-C7-C9    110.7
C7-C9-C10    122.9
C7-C9-C14    119.2
C10-C9-C14   117.8
C9-C10-C11   118.8
C10-C11-N12  124.0

COC(=O)COC(=N)CCC(=O)O:

bond     length (Å)
C1-O2    1.432
O2-C3    1.342
C3=O4    1.199
C3-C5    1.507
C5-O6    1.411
O6-C7    1.352
C7=N8    1.267
C7-C9    1.503
C9-C10   1.524
C10-C11  1.504
C11=O12  1.204
C11-O13  1.346

angle        value (degrees)
C1-O2-C3     114.3
O2-C3-O4     124.4
O2-C3-C5     109.1
O4-C3-C5     126.5
C3-C5-O6     107.9
C5-O6-C7     115.1
O6-C7-N8     121.1
O6-C7-C9     109.9
N8-C7-C9     129.0
C7-C9-C10    111.2
C9-C10-C11   112.0
C10-C11-O12  125.6
C10-C11-O13  111.7
O12-C11-O13  122.7

C[C@@H]1C[C@@H](C(=O)N[C@@H]2CNCc3ccccc32)[C@@H]2CCCO[C@H]21:

bond     length (Å)
C1-C2    1.517
C2-C3    1.546
C3-C4    1.557
C4-C5    1.512
C5=O6    1.222
C5-N7    1.358
N7-C8    1.454
C8-C9    1.522
C9-N10   1.456
N10-C11  1.455
C11-C12  1.507
C12:C13  1.396
C13:C14  1.386
C14:C15  1.394
C15:C16  1.386
C16:C17  1.397
C4-C18   1.529
C18-C19  1.515
C19-C20  1.531
C20-C21  1.524
C21-O22  1.422
O22-C23  1.408
C23-C2   1.515
C17-C8   1.511
C23-C18  1.518
C17:C12  1.395

angle      value (degrees)
C1-C2-C3   114.4
C1-C2-C23  114.6
C3-C2-C23  102.1
C2-C3-C4   106.9
C3-C4-C5   112.6
C3-C4-C18  103.6
C5-C4-C18  111.5
C4-C5-O6   122.0
C4-C5-N7   115.7
O6-C5-N7   122.2
C5-N7-C8   120.9
N7-C8-C9   111.2
N7-C8-C17  109.1
C9-C8-C17  110.9

FC(F)(F)/C=C\P:

bond   length (Å)
F1-C2  1.338
C2-F3  1.338
C2-F4  1.341
C2-C5  1.492
C5=C6  1.334
C6-P7  1.821

angle     value (degrees)
F1-C2-F3  107.3
F1-C2-F4  106.9
F1-C2-C5  112.8
F3-C2-F4  106.8
F3-C2-C5  110.7
F4-C2-C5  111.9
C2-C5-C6  125.1
C5-C6-P7  130.2